# Calculated enthalpies of isomers (gas phase, 298.15 K)

## C18H24N4O (±1.4 kJ/mol)

isomer: enthalpy above the lowest of these (kJ/mol)
CC[C@@H]1C[C@@](CCCc2nnc[nH]2)(NC(C)=O)c2ccccc21: 6.4
CC[C@@H]1C[C@](CCCc2nnc[nH]2)(NC(C)=O)c2ccccc21: 0.0

## C13H17NO (±3 kJ/mol)

c1nc(OC2CCC2)cc2c1CCCC2: 133.4
O=C(CN1CCCCC1)c1ccccc1: 104.8
CC(=O)C1CCN(c2ccccc2)CC1: 93.8
CC(C)(C)c1cccc2cc(CO)[nH]c12: 56.1
CC(C)(C)/C=C/c1cccc(C(N)=O)c1: 36.9
NC(=O)[C@@H]1CCCc2ccccc2CC1: 0.0

## C8H13FS (±0.8 kJ/mol)

C=C[C@@H](CC)S/C=C/CF: 0.5
C=C[C@@H](CC)S/C=C\CF: 0.0

## C6H11ClS (±1.5 kJ/mol)

C=C[C@@H](Cl)CCSC: 100.7
CC(C)CC(=S)CCl: 80.6
CS[C@@H]1CC[C@@H](Cl)C1: 33.3
CS[C@@H]1CCC[C@H]1Cl: 32.5
S[C@H]1CC[C@H](Cl)CC1: 0.0

## C7H9ClF3NO (±1 kJ/mol)

O/N=C/[C@@H]1C[C@H](Cl)C[C@@H]1C(F)(F)F: 11.0
O/N=C/[C@@H]1C[C@@H](Cl)C[C@@H]1C(F)(F)F: 6.4
O/N=C/[C@@H]1C[C@@H](Cl)C[C@H]1C(F)(F)F: 1.7
O/N=C/[C@@H]1C[C@H](Cl)C[C@H]1C(F)(F)F: 0.0

## C7H15BO3S (±0.9 kJ/mol)

OCC[C@@H]1CCSC[C@H]1B(O)O: 7.1
OCC[C@@H]1CCSC[C@@H]1B(O)O: 0.0